# Deprotonation enthalpies, calculated (isolated molecules, 298.15 K, machine-learned potential, ±2 kJ/mol)

## N#CC(CO)OP(=O)(O)O

ion formed: atom | deprotonation enthalpy (kJ/mol)
- N#CC(CO)OP(=O)([O-])O: O | 1301
- N#C[C-](CO)OP(=O)(O)O: C | 1442

## CC(=O)NCC=CC(=O)OO

- CC(=O)[N-]CC=CC(=O)OO: N | 1448
- CC(=O)NCC=CC(=O)O[O-]: O | 1457
- [CH2-]C(=O)NCC=CC(=O)OO: C | 1502

## C#Cc1cccc2cc(C=C)[nH]c12

- C#Cc1cccc2cc(C=C)[n-]c12: N | 1442
- [C-]#Cc1cccc2cc(C=C)[nH]c12: C | 1528

## SC1NC1C1CC1

- [S-]C1NC1C1CC1: S | 1442
- SC1[N-]C1C1CC1: N | 1556

## ON=Cc1ccsc1

- [O-]N=Cc1ccsc1: O | 1480

## CC(=O)NCOC[N+](=O)[O-]

- CC(=O)NCO[CH-][N+](=O)[O-]: C | 1444
- CC(=O)[N-]COC[N+](=O)[O-]: N | 1448
- [CH2-]C(=O)NCOC[N+](=O)[O-]: C | 1510

## CC(C)C1C=C(CC#N)C1

- CC(C)C1C=C([CH-]C#N)C1: C | 1471

## NC1CN(O)CCO1

- NC1CN([O-])CCO1: O | 1540
- [NH-]C1CN(O)CCO1: N | 1608